Computed vibrations (gas phase, harmonic):

**C[C@H](O)[C@H](O)[S@@](C)=O, C4H10O3S**

Harmonic vibrations (cm^-1): 81, 119, 174, 220, 224, 240, 262, 276, 336, 369, 443, 468, 533, 570, 626, 691, 765, 863, 948, 964, 969, 1058, 1066, 1086, 1147, 1184, 1269, 1297, 1324, 1341, 1392, 1406, 1438, 1445, 1451, 1469, 1494, 1511, 2996, 3008, 3051, 3058, 3128, 3142, 3163, 3176, 3607, 3803
Zero-point energy: 386.7 kJ/mol
Entropy at 298.15 K (vibrations below 60 cm^-1 counted as 60): 396.0 J/(mol K)
Rotational constants (GHz): 2.578, 1.307, 1.215

**CC(C)(C)C(=O)/C=C/[C@H](O)[Si](C)(C)C, C11H22O2Si**

Harmonic vibrations (cm^-1): 19, 31, 39, 59, 102, 122, 136, 141, 153, 157, 168, 192, 199, 209, 223, 229, 250, 256, 263, 295, 314, 326, 337, 355, 369, 378, 478, 575, 600, 638, 676, 683, 706, 708, 736, 768, 780, 821, 860, 869, 874, 889, 907, 936, 954, 960, 966, 1014, 1034, 1046, 1098, 1116, 1151, 1244, 1259, 1274, 1286, 1287, 1291, 1296, 1321, 1346, 1375, 1400, 1406, 1430, 1455, 1461, 1462, 1467, 1471, 1479, 1484, 1489, 1492, 1506, 1512, 1524, 1663, 1737, 2977, 3028, 3030, 3030, 3030, 3033, 3042, 3106, 3108, 3109, 3111, 3112, 3114, 3114, 3118, 3119, 3120, 3123, 3132, 3154, 3196, 3795
Zero-point energy: 809.1 kJ/mol
Entropy at 298.15 K (vibrations below 60 cm^-1 counted as 60): 596.2 J/(mol K)
Rotational constants (GHz): 1.162, 0.270, 0.263